Calculated enthalpies of homolysis (gas phase, 298.15 K, ±0.4 kcal/mol)

**CN=NCC(C)(C)C**

bond: radicals formed; enthalpy of homolysis (kcal/mol)
C-N: [CH3] (methyl radical) + CC(C)(C)CN=[N]; 53.0
C-N: CN=[N] + [CH2]C(C)(C)C; 55.0
C-C: [CH2]N=NC + C[C](C)C (tert-butyl radical); 75.6
C-C: CN=NC[C](C)C + [CH3] (methyl radical); 88.4
C-H: [CH2]N=NCC(C)(C)C + [H] (hydrogen atom); 88.8
C-H: CN=N[CH]C(C)(C)C + [H] (hydrogen atom); 85.8
C-H: [CH2]C(C)(C)CN=NC + [H] (hydrogen atom); 102.7

**CN=NCC(C)=O**

C-N: [CH3] (methyl radical) + CC(=O)CN=[N]; 54.4
C-N: CN=[N] + [CH2]C(C)=O; 46.3
C-C: [CH2]N=NC + C[C]=O (acetyl radical); 69.6
C-C: CN=NC[C]=O + [CH3] (methyl radical); 84.8
C-H: [CH2]N=NCC(C)=O + [H] (hydrogen atom); 88.5
C-H: CN=N[CH]C(C)=O + [H] (hydrogen atom); 83.6
C-H: [CH2]C(=O)CN=NC + [H] (hydrogen atom); 95.9

**CN=NCC(N)=O**

C-N: [CH3] (methyl radical) + [N]=NCC(N)=O; 55.0
C-N: CN=[N] + [CH2]C(N)=O; 50.7
C-C: [CH2]N=NC + N[C]=O; 75.4
C-N: CN=NC[C]=O + [NH2] (amino radical); 100.9
C-H: [CH2]N=NCC(N)=O + [H] (hydrogen atom); 88.2
C-H: CN=N[CH]C(N)=O + [H] (hydrogen atom); 84.5
N-H: CN=NCC([NH])=O + [H] (hydrogen atom); 114.8